Conformers of CP(C)(=O)c1cccc(C#N)c1 (calculated, isolated molecules, atoms numbered as in the SMILES, hydrogens last, from a machine-learned potential, ±0.1 kcal/mol)

conformer	shape	ΔE (kcal/mol)
1	C1-P2-C5-C6 -125°	0.00
2	C1-P2-C5-C6 -55°	0.52